Geometry and vibrations, computed (gas phase, Å, at the energy minimum)

**CC(=O)OCSSCCCl, C5H9ClO2S2**

Frequencies (harmonic, cm-1): 26, 45, 61, 81, 104, 134, 168, 185, 201, 247, 304, 336, 431, 435, 521, 601, 627, 658, 689, 777, 875, 913, 936, 949, 998, 1057, 1063, 1075, 1165, 1224, 1250, 1262, 1313, 1338, 1346, 1410, 1448, 1473, 1482, 1488, 1491, 1808, 3052, 3062, 3067, 3090, 3111, 3139, 3145, 3160, 3180
Zero-point energy: 371 kJ/mol
Entropy at 298.15 K (vibrations below 60 cm^-1 counted as 60): 473.0 J/(mol K)
Rotational constants (GHz): 0.982, 0.680, 0.460

19
CC(=O)OCSSCCCl C5H9ClO2S2
C -0.497 1.920 -0.332
H 2.878 -0.330 1.013
C 2.665 -0.688 0.009
C 1.463 -1.579 0.024
H -0.049 1.274 0.416
S -2.158 -0.739 1.241
H 3.513 -1.237 -0.384
O 0.421 -0.971 0.643
Cl 0.089 1.357 -1.921
O 1.390 -2.684 -0.442
H -0.696 -2.578 1.316
H -2.317 2.325 0.701
H -1.006 -2.086 -0.366
S -2.778 0.262 -0.418
H -0.134 2.938 -0.210
C -0.790 -1.730 0.638
H 2.456 0.175 -0.623
C -2.004 1.892 -0.249
H -2.446 2.478 -1.056

**CC(=O)c1ncc2c(c1C#N)SCC2, C10H8N2OS**

Frequencies (harmonic, cm-1): 23, 66, 104, 135, 145, 156, 166, 202, 290, 299, 335, 381, 395, 460, 505, 529, 575, 581, 596, 599, 634, 694, 723, 782, 814, 859, 940, 974, 992, 1010, 1022, 1045, 1134, 1155, 1197, 1203, 1262, 1288, 1300, 1313, 1340, 1394, 1424, 1459, 1468, 1474, 1479, 1496, 1594, 1605, 1763, 2272, 3040, 3060, 3075, 3108, 3134, 3146, 3172, 3173
Zero-point energy: 422 kJ/mol
Entropy at 298.15 K (vibrations below 60 cm^-1 counted as 60): 465.2 J/(mol K)
Rotational constants (GHz): 1.135, 0.491, 0.346

22
CC(=O)c1ncc2c(c1C#N)SCC2 C10H8N2OS
H -0.256 -1.752 1.967
S -2.506 1.106 -1.137
H 3.721 -0.120 1.200
C 1.309 0.038 -0.256
H 3.664 -1.494 0.126
N 0.385 2.376 -2.882
H -3.010 -1.628 0.284
C -2.700 -0.734 0.829
C 0.260 0.692 -0.929
C 3.803 -0.415 0.155
H -2.901 -0.897 1.887
H -4.461 0.257 -0.025
C -0.142 -1.055 1.146
C -1.247 -0.477 0.551
N 1.114 -0.801 0.759
H 4.774 -0.142 -0.246
C -3.451 0.488 0.300
C -1.038 0.425 -0.494
O 2.995 0.972 -1.610
C 0.430 1.614 -2.011
C 2.742 0.266 -0.659
H -3.486 1.282 1.044